# Computed conformers (gas phase, atoms numbered as in the SMILES, hydrogens last, ±0.4 kJ/mol)

## S=C(COc1ccccc1)OC[C@H]1CO1

conformer: shape | energy above the lowest (kJ/mol)
- 1: S1-C2-C3-O4 158°; C2-C3-O4-C5 -61°; C3-O4-C5-C6 -12°; S1-C2-O11-C12 -10°; C2-O11-C12-C13 -168° | 0.00
- 2: S1-C2-C3-O4 157°; C2-C3-O4-C5 -66°; C3-O4-C5-C6 175°; S1-C2-O11-C12 -8°; C2-O11-C12-C13 -92° | 1.86
- 3: S1-C2-C3-O4 137°; C2-C3-O4-C5 175°; C3-O4-C5-C6 -177°; S1-C2-O11-C12 -2°; C2-O11-C12-C13 -179° | 8.61
- 4: S1-C2-C3-O4 141°; C2-C3-O4-C5 176°; C3-O4-C5-C6 1°; S1-C2-O11-C12 -2°; C2-O11-C12-C13 -177° | 10.44
- 5: S1-C2-C3-O4 -138°; C2-C3-O4-C5 -179°; C3-O4-C5-C6 179°; S1-C2-O11-C12 3°; C2-O11-C12-C13 179° | 10.54

## S=C(COc1ccccc1)OCc1cccs1

- 1: S1-C2-C3-O4 163°; C2-C3-O4-C5 -66°; C3-O4-C5-C6 -4°; S1-C2-O11-C12 -7°; C2-O11-C12-C13 -165° | 0.00
- 2: S1-C2-C3-O4 -161°; C2-C3-O4-C5 63°; C3-O4-C5-C6 -170°; S1-C2-O11-C12 10°; C2-O11-C12-C13 161° | 1.49
- 3: S1-C2-C3-O4 -20°; C2-C3-O4-C5 -75°; C3-O4-C5-C6 -180°; S1-C2-O11-C12 -2°; C2-O11-C12-C13 179° | 7.01
- 4: S1-C2-C3-O4 -16°; C2-C3-O4-C5 -76°; C3-O4-C5-C6 0°; S1-C2-O11-C12 -3°; C2-O11-C12-C13 177° | 7.03

## S=C(CS)OCC1CC1

- 1: S1-C2-C3-S4 94°; C2-C3-S4-H12 -66°; S1-C2-O5-C6 -4°; C2-O5-C6-C7 -178°; O5-C6-C7-C8 -151° | 0.00
- 2: S1-C2-C3-S4 -110°; C2-C3-S4-H12 -64°; S1-C2-O5-C6 2°; C2-O5-C6-C7 177°; O5-C6-C7-C8 -150° | 1.08
- 3: S1-C2-C3-S4 105°; C2-C3-S4-H12 65°; S1-C2-O5-C6 -4°; C2-O5-C6-C7 -82°; O5-C6-C7-C8 -76° | 2.48
- 4: S1-C2-C3-S4 93°; C2-C3-S4-H12 -65°; S1-C2-O5-C6 -2°; C2-O5-C6-C7 106°; O5-C6-C7-C8 -154° | 3.95
- 5: S1-C2-C3-S4 -110°; C2-C3-S4-H12 -68°; S1-C2-O5-C6 1°; C2-O5-C6-C7 178°; O5-C6-C7-C8 35° | 6.15

19
S=C(CS)OCC1CC1 conformer 1, 0.00 kJ/mol
S 0.030 -2.414 1.724
C -0.559 -1.802 0.329
C -1.436 -2.582 -0.606
S -3.188 -2.272 -0.239
O -0.374 -0.574 -0.129
C 0.351 0.359 0.696
C 0.379 1.665 -0.020
C 1.551 2.572 0.232
C 1.408 1.876 -1.091
H -1.286 -2.242 -1.629
H -1.223 -3.642 -0.527
H -3.162 -2.842 0.971
H -0.151 0.417 1.662
H 1.357 -0.031 0.860
H -0.583 2.134 -0.162
H 1.362 3.633 0.272
H 2.318 2.221 0.906
H 2.077 1.055 -1.301
H 1.129 2.468 -1.948

19
S=C(CS)OCC1CC1 conformer 2, 1.08 kJ/mol
S 2.306 -1.995 0.766
C 1.165 -1.690 -0.356
C 1.131 -2.319 -1.718
S 1.510 -1.117 -3.026
O 0.137 -0.859 -0.222
C 0.016 -0.119 1.008
C -1.163 0.782 0.880
C -1.135 2.077 1.642
C -1.002 2.081 0.146
H 0.152 -2.759 -1.899
H 1.895 -3.086 -1.782
H 0.435 -0.349 -2.820
H -0.085 -0.831 1.827
H 0.937 0.446 1.163
H -2.120 0.287 0.797
H -0.251 2.293 2.225
H -2.059 2.425 2.074
H -0.030 2.295 -0.271
H -1.838 2.437 -0.435

19
S=C(CS)OCC1CC1 conformer 3, 2.48 kJ/mol
S 1.981 1.596 1.198
C 1.819 0.086 0.604
C 2.554 -1.106 1.144
S 1.456 -2.161 2.134
O 1.041 -0.297 -0.403
C 0.159 0.671 -1.013
C -1.099 0.834 -0.227
C -2.142 -0.241 -0.319
C -2.370 1.083 -0.991
H 3.337 -0.776 1.818
H 2.983 -1.686 0.330
H 0.658 -2.519 1.123
H 0.698 1.611 -1.119
H -0.053 0.249 -1.993
H -0.990 1.338 0.722
H -2.714 -0.466 0.567
H -1.923 -1.091 -0.949
H -2.306 1.117 -2.069
H -3.090 1.759 -0.558

19
S=C(CS)OCC1CC1 conformer 4, 3.95 kJ/mol
S 1.706 1.494 0.444
C 0.932 0.936 -0.884
C 0.958 1.668 -2.195
S 2.313 1.052 -3.236
O 0.243 -0.188 -1.010
C 0.148 -1.115 0.095
C -1.213 -1.061 0.705
C -1.344 -1.458 2.150
C -1.511 -0.021 1.747
H 1.072 2.733 -2.031
H 0.046 1.465 -2.753
H 3.291 1.481 -2.429
H 0.349 -2.087 -0.351
H 0.918 -0.875 0.825
H -2.024 -1.343 0.048
H -0.440 -1.727 2.675
H -2.222 -2.015 2.438
H -0.716 0.665 1.998
H -2.506 0.395 1.765

## S=C(Cc1ccc(Cl)cc1)OCCl

- 1: S1-C2-C3-C4 -104°; C2-C3-C4-C5 85°; S1-C2-O11-C12 0°; C2-O11-C12-Cl13 -85° | 0.00
- 2: S1-C2-C3-C4 -92°; C2-C3-C4-C5 -82°; S1-C2-O11-C12 5°; C2-O11-C12-Cl13 84° | 0.21
- 3: S1-C2-C3-C4 99°; C2-C3-C4-C5 -92°; S1-C2-O11-C12 -2°; C2-O11-C12-Cl13 -177° | 2.65
- 4: S1-C2-C3-C4 94°; C2-C3-C4-C5 -89°; S1-C2-O11-C12 -1°; C2-O11-C12-Cl13 179° | 2.83

## S=C(Cc1ccc(Cl)cc1)OCc1ccccc1

- 1: S1-C2-C3-C4 108°; C2-C3-C4-C5 -72°; S1-C2-O11-C12 -12°; C2-O11-C12-C13 -74°; O11-C12-C13-C14 -46° | 0.00
- 2: S1-C2-C3-C4 107°; C2-C3-C4-C5 -73°; S1-C2-O11-C12 -11°; C2-O11-C12-C13 -75°; O11-C12-C13-C14 -40° | 0.01
- 3: S1-C2-C3-C4 -104°; C2-C3-C4-C5 -83°; S1-C2-O11-C12 4°; C2-O11-C12-C13 174°; O11-C12-C13-C14 -66° | 3.48
- 4: S1-C2-C3-C4 -107°; C2-C3-C4-C5 -85°; S1-C2-O11-C12 4°; C2-O11-C12-C13 171°; O11-C12-C13-C14 -72° | 3.56
- 5: S1-C2-C3-C4 114°; C2-C3-C4-C5 -86°; S1-C2-O11-C12 -5°; C2-O11-C12-C13 -167°; O11-C12-C13-C14 57° | 3.65

## S=C(Cc1ccccc1)OCCl

- 1: S1-C2-C3-C4 -106°; C2-C3-C4-C5 -92°; S1-C2-O10-C11 0°; C2-O10-C11-Cl12 -85° | 0.00
- 2: S1-C2-C3-C4 -99°; C2-C3-C4-C5 -86°; S1-C2-O10-C11 5°; C2-O10-C11-Cl12 83° | 0.11
- 3: S1-C2-C3-C4 -107°; C2-C3-C4-C5 -140°; S1-C2-O10-C11 -176°; C2-O10-C11-Cl12 79° | 24.33